Computed proton affinities (isolated molecules, 298.15 K, ±2 kJ/mol):

O=C(O)Cc1cccc(P(=O)(O)O)c1

ion formed                       atom  proton affinity (kJ/mol)
O=C(O)Cc1cccc(P(O)(O)=[OH+])c1   O     888
O=P(O)(O)c1cccc(CC(O)=[OH+])c1   O     827
O=C(O)Cc1cccc(P(=O)(O)[OH2+])c1  O     750

COC(=O)C1CCN(C2CC2)C(=O)C1

ion formed                      atom  proton affinity (kJ/mol)
COC(=O)C1CCN(C2CC2)C(=[OH+])C1  O     942

N#CC1CC(Br)CCC1=O

ion formed             atom  proton affinity (kJ/mol)
[NH+]#CC1CC(Br)CCC1=O  N     803
N#CC1CC(Br)CCC1=[OH+]  O     795

NC(=O)C1CCC(=O)C(S)C1

ion formed                 atom  proton affinity (kJ/mol)
NC(=[OH+])C1CCC(=O)C(S)C1  O     863